Calculated forces (eV/Å, ±0.009) and positions (Å), distorted molecules. Atoms in the order of the SMILES, hydrogens last

**O=CC(=O)CC(=O)c1cccs1**

Energy above the relaxed shape: 0.43 eV

atom Fx Fy Fz x y z
O1 0.01 0.02 0.02 0.62 2.78 -1.66
C2 0.01 -0.04 0.01 -0.48 2.60 -2.12
C3 -0.06 0.05 -0.13 -1.55 1.83 -1.36
O4 0.03 -0.01 0.05 -2.70 1.94 -1.70
C5 0.14 -0.21 -0.36 -1.08 0.99 -0.20
C6 0.49 -1.01 -4.90 -0.25 -0.16 -0.73
O7 -0.45 1.04 6.03 -0.16 -0.38 -2.05
C8 -0.17 0.18 -0.76 0.42 -1.02 0.24
C9 0.00 0.03 0.13 0.43 -0.93 1.61
C10 -0.04 0.06 0.01 1.21 -1.94 2.22
C11 0.01 -0.01 -0.08 1.77 -2.78 1.29
S12 0.03 -0.04 -0.01 1.36 -2.35 -0.31
H13 0.00 -0.01 -0.01 -0.82 3.02 -3.08
H14 0.03 -0.02 -0.01 -0.47 1.59 0.47
H15 0.00 -0.03 -0.01 -1.95 0.61 0.34
H16 -0.01 0.01 0.01 -0.10 -0.16 2.16
H17 -0.01 0.01 0.00 1.35 -2.05 3.28
H18 -0.01 0.00 0.01 2.41 -3.63 1.47

**N#Cc1ccc(/C=N\CCl)cc1**

Energy above the relaxed shape: 0.37 eV

atom Fx Fy Fz x y z
N1 3.58 1.06 -1.51 -4.35 -0.95 2.02
C2 -4.18 -1.10 1.72 -3.29 -0.62 1.56
C3 0.28 -1.33 0.76 -2.07 -0.16 1.00
C4 1.03 0.70 -0.53 -2.06 0.91 0.15
C5 1.70 0.96 -0.87 -0.87 1.34 -0.38
C6 -1.17 -0.94 0.31 0.36 0.68 -0.12
C7 -1.46 3.40 0.29 1.61 1.14 -0.74
N8 1.38 -0.50 -0.42 2.55 0.56 -1.33
C9 -1.13 -0.65 1.28 2.52 -0.86 -1.43
Cl10 -0.28 0.22 -0.36 3.55 -1.60 -0.13
C11 -0.43 -0.07 0.73 0.31 -0.45 0.70
C12 0.78 0.20 -0.67 -0.90 -0.85 1.30
H13 -1.17 0.57 -0.22 -2.94 1.42 -0.09
H14 -0.35 -0.87 0.61 -0.80 2.25 -1.03
H15 0.15 -1.40 0.00 1.65 2.28 -0.76
H16 0.69 0.05 -0.05 1.50 -1.28 -1.32
H17 0.58 -0.34 -1.04 2.95 -1.17 -2.34
H18 0.04 -0.03 -0.12 1.21 -0.97 0.98
H19 -0.05 0.06 0.09 -0.91 -1.72 1.95

**C=C[C@H](N/C=C/CF)NC(C)=O**

Energy above the relaxed shape: 0.51 eV

atom Fx Fy Fz x y z
C1 -0.06 -0.38 0.14 -1.41 2.69 -1.18
C2 -0.21 -0.61 0.65 -0.82 1.64 -1.77
C3 -0.70 -0.64 -1.34 -0.91 0.21 -1.25
N4 0.94 1.43 1.42 -1.39 0.09 0.08
C5 -1.16 -2.31 0.86 -0.50 0.56 1.10
C6 -0.34 1.91 -2.00 -0.32 -0.08 2.30
C7 -0.17 -4.05 1.73 0.53 0.57 3.30
F8 -0.27 0.60 -0.12 1.69 -0.28 3.49
N9 -1.13 1.83 -0.17 0.38 -0.47 -1.46
C10 -1.58 -3.99 0.43 0.47 -1.76 -1.28
C11 -0.12 0.34 0.53 1.86 -2.40 -1.38
O12 2.22 1.48 -0.40 -0.56 -2.47 -1.07
H13 0.53 0.14 -0.81 -1.99 2.57 -0.24
H14 -0.12 0.06 0.18 -1.33 3.65 -1.66
H15 0.02 0.45 -0.08 -0.28 1.68 -2.70
H16 0.64 0.45 0.69 -1.63 -0.33 -1.92
H17 -0.19 -0.70 -0.12 -1.71 -0.82 0.29
H18 0.37 0.70 -0.17 0.02 1.46 0.87
H19 -0.13 -0.43 0.13 -0.84 -0.98 2.53
H20 1.01 2.81 -0.90 0.87 1.48 3.03
H21 -0.16 0.27 -0.25 0.10 0.58 4.31
H22 1.02 0.42 -0.05 1.18 0.10 -1.44
H23 -0.20 0.20 0.06 1.97 -3.00 -2.28
H24 -0.19 0.30 -0.32 2.03 -3.06 -0.52
H25 -0.03 -0.28 -0.09 2.63 -1.61 -1.36

**O=C(O)C[C@H]1O[C@@H]1Br**

Energy above the relaxed shape: 3.56 eV

atom Fx Fy Fz x y z
O1 8.32 -8.74 1.23 1.85 -0.31 1.29
C2 -9.48 9.17 -1.68 1.11 0.49 1.16
O3 4.39 -1.28 3.45 0.89 1.53 2.03
C4 4.86 10.17 5.34 -0.01 0.61 0.02
C5 -1.14 -8.59 -8.62 -0.03 -0.51 -0.62
O6 1.43 -4.37 6.40 -1.03 -1.47 -0.26
C7 -0.96 3.78 -5.74 -1.33 -0.90 -1.31
Br8 0.15 0.37 0.94 -1.39 -1.88 -3.08
H9 -3.87 1.29 -3.24 1.76 1.29 2.82
H10 -2.00 0.06 0.51 -0.81 0.93 0.59
H11 -0.70 -2.38 0.55 0.33 1.62 -0.53
H12 -0.90 0.70 1.26 0.83 -0.97 -1.19
H13 -0.12 -0.17 -0.40 -2.16 -0.20 -1.29

**CC(=O)C[C@H](c1ccccc1)[S@@](C)=O**

Energy above the relaxed shape: 8.39 eV

atom Fx Fy Fz x y z
C1 -3.31 7.76 -4.87 -1.47 -1.55 -3.10
C2 1.20 2.56 7.21 -1.48 -1.28 -1.83
O3 1.22 -0.84 0.82 -2.47 -0.74 -1.33
C4 -5.63 -0.94 5.90 -0.06 -1.47 -1.17
C5 -1.14 -14.61 -1.31 -0.02 -0.74 0.29
C6 0.64 15.76 0.55 0.14 0.50 0.29
C7 -2.66 -16.63 -0.21 1.34 1.33 -0.23
C8 0.08 15.54 1.24 1.52 2.51 -0.13
C9 0.73 -8.18 -0.39 0.43 3.48 0.38
C10 1.09 6.23 -0.53 -0.67 2.72 0.89
C11 -0.12 -1.96 1.12 -0.85 1.37 0.81
S12 -1.50 -1.65 -0.76 1.41 -1.73 1.19
C13 2.07 2.36 3.11 0.88 -1.26 2.73
O14 0.45 1.08 -1.17 1.03 -3.20 1.25
H15 -0.22 0.65 1.04 -0.88 -0.87 -3.77
H16 4.21 -11.63 -5.18 -1.30 -2.24 -3.63
H17 -1.41 1.46 0.29 -2.44 -1.56 -3.56
H18 3.81 1.36 -3.27 0.72 -1.16 -1.67
H19 0.30 -0.23 -0.83 -0.01 -2.50 -0.82
H20 0.49 1.58 -0.86 -0.82 -1.30 0.89
H21 0.40 1.63 -0.20 2.02 0.50 -0.53
H22 0.15 -1.05 -0.18 2.38 3.13 -0.41
H23 -0.01 2.46 0.28 0.62 4.48 0.36
H24 -0.54 -1.61 0.04 -1.34 3.50 1.31
H25 0.68 -0.17 -0.83 -1.75 1.00 1.36
H26 0.88 0.31 -0.30 0.94 -0.16 2.82
H27 0.01 -1.70 -0.77 -0.11 -1.27 3.21
H28 -1.89 0.44 0.06 1.78 -1.65 3.32

**COC(=O)[C@H](C#N)COC(C)=O**

Energy above the relaxed shape: 1.08 eV

atom Fx Fy Fz x y z
C1 -3.06 0.17 0.90 1.49 -2.17 1.40
O2 0.44 -1.84 0.40 1.69 -0.77 1.04
C3 1.97 3.45 -0.64 0.58 -0.08 1.18
O4 -2.61 -1.45 1.07 -0.44 -0.39 1.64
C5 1.96 -1.55 -0.66 0.84 1.38 0.66
C6 -0.81 0.79 1.40 -0.03 2.37 1.22
N7 0.56 -0.58 -0.83 -0.69 3.11 1.83
C8 -0.23 3.03 0.11 0.74 1.30 -0.85
O9 -5.52 -1.39 -1.30 -0.55 1.11 -1.17
C10 2.89 2.80 -0.30 -1.02 -0.22 -1.40
C11 -0.63 -0.52 1.39 -2.44 -0.37 -1.68
O12 0.48 -2.60 -0.01 -0.15 -1.02 -1.39
H13 0.90 0.56 -1.73 1.04 -2.30 2.46
H14 0.84 0.46 0.58 0.74 -2.62 0.69
H15 1.46 -0.40 -0.20 2.41 -2.67 1.34
H16 -0.50 0.09 0.57 1.91 1.62 0.81
H17 1.59 -1.36 -0.46 1.34 0.59 -1.31
H18 0.80 -0.58 0.50 0.88 2.31 -1.31
H19 -0.51 0.07 -0.64 -2.85 -0.20 -0.67
H20 -0.21 0.33 -0.14 -2.80 0.35 -2.39
H21 0.20 0.52 0.00 -2.66 -1.41 -1.97

**OCCC/C=C/c1cccs1**

Energy above the relaxed shape: 4.76 eV

atom Fx Fy Fz x y z
O1 -5.59 5.48 1.11 -0.92 -1.59 -2.84
C2 1.80 0.20 -0.78 -0.36 -0.26 -2.87
C3 -0.78 -7.21 2.05 -1.41 0.93 -2.48
C4 -0.42 1.15 -1.75 -1.93 0.58 -0.98
C5 -5.64 11.21 -8.89 -0.78 0.67 -0.03
C6 8.26 -9.40 12.05 -0.49 -0.17 0.72
C7 -4.45 1.68 -4.69 0.77 -0.15 1.85
C8 2.52 3.48 1.52 1.08 -1.13 2.70
C9 -0.58 -5.52 -0.28 2.14 -0.52 3.57
C10 5.75 -1.79 7.69 2.53 0.70 3.12
S11 -3.26 1.57 -4.23 1.67 1.33 1.99
H12 4.69 -4.15 -0.98 -0.32 -2.21 -2.97
H13 -0.60 -0.14 1.58 0.02 -0.06 -3.95
H14 -1.52 0.97 -0.78 0.58 -0.36 -2.21
H15 1.02 2.80 -0.48 -0.86 1.79 -2.45
H16 0.20 1.03 -0.32 -2.26 0.73 -3.13
H17 0.15 -1.01 -0.63 -2.41 -0.36 -0.87
H18 1.14 0.20 0.23 -2.81 1.25 -0.77
H19 1.20 0.85 0.06 -0.48 1.68 0.03
H20 -1.23 -2.42 -0.12 -0.88 -1.11 0.76
H21 -0.59 -1.71 0.38 0.58 -2.03 2.72
H22 -0.35 2.87 -0.76 2.62 -1.39 4.22
H23 -1.72 -0.14 -1.96 3.39 1.14 3.78

**CSC(=O)C(=O)C(=O)O**

Energy above the relaxed shape: 1.92 eV

atom Fx Fy Fz x y z
C1 -0.80 -2.83 0.96 -1.80 2.12 -0.76
S2 0.02 0.96 -0.15 -0.43 1.16 -1.47
C3 10.24 -0.50 -16.41 -0.15 0.18 -0.05
O4 -9.25 -1.20 16.22 -0.67 0.07 0.87
C5 2.45 1.26 -2.82 1.08 -0.86 -0.40
O6 -3.05 -0.44 4.08 1.82 -0.79 -1.44
C7 0.91 -0.26 -0.03 1.25 -1.91 0.71
O8 -0.23 0.08 0.02 0.58 -2.90 0.73
O9 -0.67 2.20 -2.55 2.25 -1.65 1.59
H10 -0.26 -0.39 -0.11 -1.47 2.64 0.15
H11 -0.68 0.72 -0.89 -2.06 2.82 -1.49
H12 1.39 2.37 -0.12 -2.61 1.28 -0.57
H13 -0.07 -1.97 1.78 2.23 -2.31 2.23